Tautomeric equilibria, computed (gas phase, 298.15 K, ±1.6 kJ/mol)

tautomer A: tautomer B, ΔH (A to B) (kJ/mol), ΔG (A to B) (kJ/mol)
C#CC1NC1C(=O)O: C#CC1NC1=C(O)O, 170, 164
CC(=O)N=CC1CCC1: C=C(O)N=CC1CCC1, 65, 68